Proton affinities, calculated (isolated molecules, 298.15 K, from a machine-learned potential, ±1.8 kJ/mol):

CC(C)(C)C=N:

ion formed,atom,proton affinity (kJ/mol)
CC(C)(C)C=[NH2+],N,929.4

CC(=O)NCC#CBr:

ion formed,atom,proton affinity (kJ/mol)
CC(=[OH+])NCC#CBr,O,883.8

[N-]=[N+]=NC(=O)CS:

ion formed,atom,proton affinity (kJ/mol)
[N-]=[N+]=NC(=[OH+])CS,O,822.3

O=C(NCS)OCF:

ion formed,atom,proton affinity (kJ/mol)
[OH+]=C(NCS)OCF,O,837.3
O=C(NC[SH2+])OCF,S,771.4
O=C(NCS)[OH+]CF,O,736.2

CC=NCBr:

ion formed,atom,proton affinity (kJ/mol)
CC=[NH+]CBr,N,901.6

OCCC=CCl:

ion formed,atom,proton affinity (kJ/mol)
[OH2+]CCC=CCl,O,807.5

CN=C(CF)CC1CO1:

ion formed,atom,proton affinity (kJ/mol)
C[NH+]=C(CF)CC1CO1,N,954.5